Conformers of CNc1nnn(C#CN(C)S(=O)(=O)c2cc(Br)c(Br)nn2)n1 (computed, gas phase, atoms numbered as in the SMILES, hydrogens last, from a machine-learned potential, ±0.004 eV)

conformer: shape | relative energy (eV)
- 1: C1-N2-C3-N4 166°; C8-N9-S11-O12 -179°; N9-S11-C14-C15 121° | 0.000
- 2: C1-N2-C3-N4 -167°; C8-N9-S11-O12 179°; N9-S11-C14-C15 -116° | 0.001
- 3: C1-N2-C3-N4 21°; C8-N9-S11-O12 -178°; N9-S11-C14-C15 121° | 0.037
- 4: C1-N2-C3-N4 21°; C8-N9-S11-O12 47°; N9-S11-C14-C15 123° | 0.045
- 5: C1-N2-C3-N4 -21°; C8-N9-S11-O12 179°; N9-S11-C14-C15 -120° | 0.045